Vibrations, computed (isolated molecules, harmonic)

C#CCN(C)[N+](=O)[O-], C4H6N2O2:

Frequencies (harmonic, cm-1): 61, 80, 139, 181, 274, 290, 364, 419, 514, 606, 652, 670, 685, 791, 867, 934, 953, 1020, 1140, 1177, 1287, 1334, 1353, 1378, 1457, 1478, 1493, 1515, 1624, 2179, 3047, 3094, 3136, 3160, 3187, 3462
Zero-point energy: 65.8 kcal/mol
Entropy at 298.15 K (vibrations below 60 cm^-1 counted as 60): 375.7 J/(mol K)
Rotational constants (GHz): 3.227, 1.678, 1.424

C[S@@](=O)[C@@H](C=O)/C=C/[N+](=O)[O-], C5H7NO4S:

Frequencies (harmonic, cm-1): 36, 58, 67, 84, 120, 140, 211, 219, 243, 268, 287, 339, 409, 439, 527, 597, 687, 717, 742, 752, 872, 929, 944, 955, 990, 1008, 1027, 1131, 1150, 1176, 1229, 1296, 1340, 1354, 1389, 1417, 1456, 1468, 1593, 1701, 1765, 3020, 3048, 3085, 3156, 3162, 3204, 3245
Zero-point energy: 78.7 kcal/mol
Entropy at 298.15 K (vibrations below 60 cm^-1 counted as 60): 462.5 J/(mol K)
Rotational constants (GHz): 1.668, 0.515, 0.460